# Calculated proton affinities (isolated molecules, 298.15 K, ±0.02 eV)

## COC1CCCCC1C

ion formed,atom,proton affinity (eV)
C[OH+]C1CCCCC1C,O,8.690

## COC1CCCCC1C#N

ion formed,atom,proton affinity (eV)
COC1CCCCC1C#[NH+],N,8.585
C[OH+]C1CCCCC1C#N,O,8.409

## COC1CCCCC1C(=O)O

ion formed,atom,proton affinity (eV)
C[OH+]C1CCCCC1C(=O)O,O,9.206
COC1CCCCC1C(O)=[OH+],O,9.192

## COC1CCCCC1C(N)=O

ion formed,atom,proton affinity (eV)
COC1CCCCC1C(N)=[OH+],O,9.745